**Geometry and vibrations of C[C@H](OC(F)(F)F)[C@H]1CCC[C@@H]1CNc1ccccc1, C15H20F3NO, calculated (gas phase, Å, at the energy minimum)**

40
C[C@H](OC(F)(F)F)[C@H]1CCC[C@@H]1CNc1ccccc1 C15H20F3NO
C -1.48 1.61 2.71
C -0.34 1.08 1.86
O 0.92 1.44 2.51
C 1.53 0.45 3.16
F 1.90 -0.56 2.35
F 2.61 0.92 3.74
F 0.76 -0.12 4.10
C -0.32 1.66 0.46
C -0.26 3.19 0.40
C 0.17 3.45 -1.04
C 1.26 2.41 -1.27
C 0.85 1.18 -0.43
C 0.46 -0.00 -1.31
N 0.13 -1.15 -0.49
C -0.22 -2.36 -1.11
C -0.64 -2.43 -2.44
C -1.03 -3.65 -2.99
C -0.99 -4.81 -2.23
C -0.56 -4.75 -0.91
C -0.18 -3.54 -0.35
H -2.43 1.40 2.22
H -1.38 2.69 2.85
H -1.48 1.13 3.69
H -0.40 -0.00 1.80
H -1.26 1.34 -0.00
H 0.51 3.56 1.08
H -1.20 3.67 0.66
H 0.51 4.47 -1.22
H -0.68 3.26 -1.71
H 1.39 2.15 -2.33
H 2.22 2.79 -0.92
H 1.69 0.87 0.20
H -0.41 0.27 -1.90
H 1.28 -0.23 -2.01
H 0.79 -1.29 0.25
H -0.67 -1.54 -3.05
H -1.36 -3.68 -4.02
H -1.29 -5.75 -2.67
H -0.52 -5.65 -0.31
H 0.15 -3.50 0.68

Vibrational wavenumbers, cm⁻¹: 16, 31, 37, 50, 65, 74, 94, 123, 151, 180, 197, 234, 241, 246, 252, 275, 326, 380, 413, 416, 453, 468, 500, 518, 533, 570, 587, 619, 625, 634, 638, 662, 703, 713, 765, 804, 831, 834, 859, 870, 887, 895, 938, 952, 967, 976, 993, 1000, 1010, 1014, 1022, 1035, 1049, 1073, 1081, 1099, 1126, 1145, 1156, 1165, 1171, 1178, 1198, 1200, 1208, 1254, 1267, 1270, 1281, 1304, 1317, 1322, 1336, 1341, 1345, 1353, 1360, 1363, 1371, 1400, 1410, 1417, 1431, 1470, 1496, 1497, 1498, 1511, 1516, 1522, 1530, 1544, 1639, 1658, 2972, 3017, 3036, 3039, 3044, 3050, 3053, 3066, 3094, 3098, 3103, 3110, 3133, 3147, 3165, 3182, 3191, 3207, 3213, 3561
Zero-point energy: 879 kJ/mol
Entropy at 298.15 K (vibrations below 60 cm^-1 counted as 60): 588.0 J/(mol K)
Rotational constants (GHz): 0.449, 0.203, 0.160